Proton affinities (calculated, gas phase, 298.15 K, machine-learned potential, ±0.5 kcal/mol)

NCc1cccc(O)c1:

ion formed: atom | proton affinity (kcal/mol)
- [NH3+]Cc1cccc(O)c1: N | 221.1
- NCc1cccc([OH2+])c1: O | 182.5

NCc1cccc([N+](=O)[O-])c1:

- [NH3+]Cc1cccc([N+](=O)[O-])c1: N | 212.6

Nc1ccc(-c2cccc(-c3cccs3)c2)cc1:

- [NH3+]c1ccc(-c2cccc(-c3cccs3)c2)cc1: N | 212.2

Nc1cccc(C(F)(F)F)c1:

- [NH3+]c1cccc(C(F)(F)F)c1: N | 202.8

Nc1cccc(F)c1:

- [NH3+]c1cccc(F)c1: N | 205.3

Nc1cccc(O)c1:

- [NH3+]c1cccc(O)c1: N | 210.7
- Nc1cccc([OH2+])c1: O | 182.0

Nc1cccc(S)c1:

- [NH3+]c1cccc(S)c1: N | 209.0
- Nc1cccc([SH2+])c1: S | 192.8

Nc1cccc([N+](=O)[O-])c1:

- [NH3+]c1cccc([N+](=O)[O-])c1: N | 199.4